## Conformers of C=Cc1cnsc1C#CN1CC[C@H]2C[C@H](N(C)C)[C@H]2C1, computed (isolated molecules, atoms numbered as in the SMILES, hydrogens last, ±0.1 kcal/mol)

conformer: shape, relative energy (kcal/mol)
1: C1-C2-C3-C4 -6°; C14-C15-N16-C17 -170°, 0.00
2: C1-C2-C3-C4 -3°; C14-C15-N16-C17 -170°, 0.05
3: C1-C2-C3-C4 180°; C14-C15-N16-C17 -170°, 0.08
4: C1-C2-C3-C4 -5°; C14-C15-N16-C17 81°, 1.37
5: C1-C2-C3-C4 6°; C14-C15-N16-C17 -63°, 1.49